**Calculated bond strengths (gas phase, 298.15 K, ±2 kJ/mol)**

**CC(C)N1CCCC1=O**

| bond | radicals formed | bond dissociation enthalpy (kJ/mol) |
| --- | --- | --- |
| C-C | [CH3] + C[CH]N1CCCC1=O | 346.8 |
| C-H | CC(C)N1[CH]CCC1=O + [H] | 385.8 |
| C-N | C[CH]C + O=C1CCC[N]1 | 393.8 |
| C-H | C[C](C)N1CCCC1=O + [H] | 396.8 |
| C-H | CC(C)N1CC[CH]C1=O + [H] | 398.0 |
| C-H | CC(C)N1C[CH]CC1=O + [H] | 410.2 |
| C-H | [CH2]C(C)N1CCCC1=O + [H] | 427.5 |

**CC1CC(=O)N(C#N)C1**

| bond | radicals formed | bond dissociation enthalpy (kJ/mol) |
| --- | --- | --- |
| C-C | [CH3] + N#CN1C[CH]CC1=O | 371.2 |
| C-H | CC1[CH]C(=O)N(C#N)C1 + [H] | 399.3 |
| C-H | CC1[CH]N(C#N)C(=O)C1 + [H] | 401.6 |
| C-H | C[C]1CC(=O)N(C#N)C1 + [H] | 403.8 |
| C-H | [CH2]C1CC(=O)N(C#N)C1 + [H] | 427.3 |
| C-N | CC1C[N]C(=O)C1 + [C]#N | 488.7 |

**CC1CC(=O)N(C(C)(C)C)C1**

| bond | radicals formed | bond dissociation enthalpy (kJ/mol) |
| --- | --- | --- |
| C-C | C[C](C)N1CC(C)CC1=O + [CH3] | 348.1 |
| C-C | [CH3] + CC(C)(C)N1C[CH]CC1=O | 369.4 |
| C-N | CC1C[N]C(=O)C1 + C[C](C)C | 381.5 |
| C-H | CC1[CH]N(C(C)(C)C)C(=O)C1 + [H] | 385.5 |
| C-H | CC1[CH]C(=O)N(C(C)(C)C)C1 + [H] | 398.6 |
| C-H | C[C]1CC(=O)N(C(C)(C)C)C1 + [H] | 403.2 |
| C-H | [CH2]C1CC(=O)N(C(C)(C)C)C1 + [H] | 427.4 |
| C-H | [CH2]C(C)(C)N1CC(C)CC1=O + [H] | 429.7 |

**CC1CC(=O)N(C(F)(F)F)C1**

| bond | radicals formed | bond dissociation enthalpy (kJ/mol) |
| --- | --- | --- |
| C-C | [CH3] + O=C1C[CH]CN1C(F)(F)F | 371.5 |
| C-H | CC1[CH]C(=O)N(C(F)(F)F)C1 + [H] | 398.8 |
| C-H | CC1[CH]N(C(F)(F)F)C(=O)C1 + [H] | 400.2 |
| C-H | C[C]1CC(=O)N(C(F)(F)F)C1 + [H] | 404.4 |
| C-N | CC1C[N]C(=O)C1 + F[C](F)F | 425.7 |
| C-H | [CH2]C1CC(=O)N(C(F)(F)F)C1 + [H] | 427.0 |
| C-F | CC1CC(=O)N([C](F)F)C1 + [F] | 523.0 |